Geometry and vibrations, calculated (gas phase, Å, at the energy minimum)

**O=C[C@H]1C(=O)OC[C@@H]1CF, C6H7FO3**

17
O=C[C@H]1C(=O)OC[C@@H]1CF C6H7FO3
H 0.532 -2.013 -2.185
H -1.433 1.518 0.838
H -0.081 0.400 -1.536
F 0.743 2.312 -0.219
H 2.185 0.993 0.261
C 0.866 -1.477 -1.285
O -2.064 -1.644 -1.426
C 1.205 1.302 0.618
H 0.669 -0.658 1.199
C 0.238 0.144 0.597
H 1.297 1.724 1.619
H -1.282 0.351 2.174
C -1.159 0.497 1.105
O 1.908 -1.737 -0.737
O -2.062 -0.404 0.441
C -1.496 -0.908 -0.676
C -0.066 -0.400 -0.788

Frequencies (harmonic, cm-1): 56, 95, 114, 158, 183, 226, 278, 308, 475, 528, 624, 645, 686, 708, 806, 925, 933, 972, 981, 1070, 1078, 1109, 1141, 1176, 1202, 1225, 1251, 1276, 1286, 1363, 1384, 1404, 1415, 1438, 1524, 1534, 1774, 1846, 2996, 3037, 3063, 3071, 3075, 3128, 3144
Zero-point energy: 3.516 eV
Entropy at 298.15 K (vibrations below 60 cm^-1 counted as 60): 399.0 J/(mol K)
Rotational constants (GHz): 1.647, 1.242, 0.844

**O=C[C@H]1C(=O)OC[C@H]1F, C5H5FO3**

14
O=C[C@H]1C(=O)OC[C@H]1F C5H5FO3
C 0.711 0.441 -0.576
C -0.827 -0.075 1.151
F 1.850 -0.205 -0.121
O 0.049 -2.331 -1.612
H -1.331 -0.116 -0.906
O -1.465 -0.715 1.930
H 1.361 2.089 0.677
H 0.859 0.685 -1.623
H -0.434 -2.578 0.332
O -0.285 1.132 1.444
H -0.167 2.384 -0.198
C -0.273 -1.916 -0.529
C 0.442 1.639 0.314
C -0.490 -0.435 -0.284

Frequencies (harmonic, cm-1): 14, 89, 167, 187, 204, 354, 419, 476, 603, 628, 731, 785, 852, 895, 955, 975, 1011, 1091, 1100, 1151, 1187, 1244, 1258, 1286, 1340, 1377, 1407, 1412, 1510, 1780, 1859, 3001, 3058, 3073, 3140, 3157
Zero-point energy: 2.714 eV
Entropy at 298.15 K (vibrations below 60 cm^-1 counted as 60): 374.0 J/(mol K)
Rotational constants (GHz): 2.343, 1.638, 1.110

**O=C[C@H]1C(=O)OC[C@@H]1F, C5H5FO3**

14
O=C[C@H]1C(=O)OC[C@@H]1F C5H5FO3
H 1.201 -0.986 -1.353
C 1.434 -0.395 -0.469
H -2.630 -0.476 0.163
H -0.971 1.167 1.101
O -0.578 -1.297 2.171
C 0.574 0.853 -0.403
O -1.749 -0.146 -1.620
H 0.311 1.242 -1.382
O 1.111 -1.168 0.700
C -0.064 -0.770 1.232
H 2.492 -0.156 -0.436
C -1.768 -0.112 -0.416
F 1.249 1.842 0.296
C -0.610 0.400 0.417

Frequencies (harmonic, cm-1): 56, 99, 166, 190, 221, 359, 399, 512, 649, 667, 722, 783, 814, 888, 957, 997, 1040, 1059, 1114, 1135, 1195, 1218, 1259, 1291, 1344, 1382, 1401, 1427, 1509, 1773, 1852, 2990, 3083, 3106, 3140, 3161
Zero-point energy: 2.725 eV
Entropy at 298.15 K (vibrations below 60 cm^-1 counted as 60): 371.9 J/(mol K)
Rotational constants (GHz): 1.880, 1.790, 1.234

**O=C[C@H]1C(=O)OC[C@H]1OC(F)(F)F, C6H5F3O4**

18
O=C[C@H]1C(=O)OC[C@H]1OC(F)(F)F C6H5F3O4
C -1.122 1.671 -1.224
H 1.103 -0.555 1.782
F -0.182 2.048 -2.105
O 1.165 -1.711 -0.811
C 0.499 -1.968 0.339
F -2.274 1.584 -1.852
H -1.447 -1.585 2.141
C 1.430 -0.304 -0.930
O -1.483 0.433 2.254
H 0.738 1.356 0.338
C 0.272 -0.661 1.077
O -0.848 0.474 -0.679
C 0.421 0.379 -0.016
H 1.310 -0.026 -1.970
C -1.005 -0.609 1.890
F -1.198 2.640 -0.315
O 0.170 -3.063 0.682
H 2.451 -0.105 -0.601

Frequencies (harmonic, cm-1): 40, 50, 74, 87, 152, 167, 188, 209, 319, 369, 427, 472, 487, 579, 607, 628, 648, 681, 732, 777, 853, 873, 924, 985, 993, 1026, 1090, 1093, 1150, 1186, 1196, 1239, 1257, 1268, 1299, 1324, 1335, 1399, 1405, 1423, 1515, 1781, 1861, 2996, 3044, 3070, 3138, 3171
Zero-point energy: 3.198 eV
Entropy at 298.15 K (vibrations below 60 cm^-1 counted as 60): 449.7 J/(mol K)
Rotational constants (GHz): 1.279, 0.607, 0.484

**O=C[C@H]1C(=O)OC[C@H]1S, C5H6O3S**

15
O=C[C@H]1C(=O)OC[C@H]1S C5H6O3S
H 0.039 1.184 1.494
H -2.338 0.334 0.858
C -0.713 0.696 -1.439
H 0.878 -0.122 2.375
C -0.273 -0.788 0.632
O -1.348 1.502 -0.805
O 2.318 0.151 -1.557
C 0.063 -0.446 -0.816
C 1.506 0.059 -0.687
H 0.050 -1.296 -1.494
C 0.559 0.232 1.401
O 1.738 0.423 0.592
S -1.993 -0.924 1.149
H 0.135 -1.780 0.830
H -0.623 0.774 -2.534

Frequencies (harmonic, cm-1): 92, 101, 182, 202, 214, 241, 336, 361, 446, 508, 659, 682, 742, 814, 826, 877, 950, 1002, 1031, 1055, 1082, 1143, 1182, 1210, 1239, 1313, 1316, 1357, 1398, 1421, 1524, 1769, 1845, 2717, 2980, 3067, 3088, 3116, 3160
Zero-point energy: 2.929 eV
Entropy at 298.15 K (vibrations below 60 cm^-1 counted as 60): 382.6 J/(mol K)
Rotational constants (GHz): 2.326, 1.130, 0.921